One bond to hydrogen stretched or pressed, calculated positions (Å) and forces (eV/Å, ±0.009). Atoms in the order of the SMILES, hydrogens last

molecule                     bond    relaxed length (Å)  length (Å)  force on H, away from its neighbour (eV/Å)  energy above the relaxed shape (eV)
O=C(C[N+](=O)[O-])Oc1ccccc1  C9–H16  1.080               1.403       -4.835                                      1.054

O=C(C[N+](=O)[O-])Oc1ccccc1:

20
positions, forces
O -0.588 1.417 -1.133 0.011 -0.001 -0.070
C -0.802 1.332 0.036 -0.013 -0.009 0.072
C -1.590 2.326 0.862 0.018 0.011 0.021
N -2.137 3.374 -0.036 0.049 0.012 0.022
O -3.216 3.142 -0.554 -0.043 -0.007 -0.025
O -1.461 4.375 -0.197 -0.007 -0.009 0.004
O -0.385 0.348 0.859 -0.033 -0.014 -0.042
C 0.370 -0.690 0.297 -0.023 0.348 0.288
C 1.636 -0.899 0.812 1.596 2.474 2.964
C 2.387 -1.966 0.330 0.181 0.169 0.240
C 1.866 -2.798 -0.655 -0.064 0.013 -0.020
C 0.590 -2.566 -1.158 -0.028 0.021 0.000
C -0.173 -1.506 -0.682 0.120 -0.101 -0.009
H -0.941 2.810 1.586 -0.008 -0.011 -0.016
H -2.423 1.832 1.350 0.000 0.001 -0.003
H 2.131 -0.043 1.808 -1.743 -2.927 -3.431
H 3.377 -2.143 0.724 0.000 -0.014 -0.013
H 2.451 -3.625 -1.029 0.006 0.026 0.021
H 0.183 -3.210 -1.923 -0.004 -0.008 -0.010
H -1.162 -1.313 -1.066 -0.016 0.026 0.008